Computed tautomeric equilibria (gas phase, 298.15 K, machine-learned potential, ±0.4 kcal/mol):

tautomer A: tautomer B | ΔH (A to B) (kcal/mol) | ΔG (A to B) (kcal/mol)
NCc1cnc(N)nc1: N=c1ncc(CN)c[nH]1 | 16.9 | 16.8